## Reaction enthalpies from bond strengths (computed, isolated molecules, 298.15 K, bond dissociation enthalpies in kJ/mol, from a machine-learned potential, ±2 kJ/mol)

CC(C)(C)C(C)(C)Cc1ccccc1 + Br → BrCc1ccccc1 + CC(C)C(C)(C)C: ΔH 14.4 kJ/mol
  broken: C-C in CC(C)(C)C(C)(C)Cc1ccccc1 299.3, Br-H in Br 364.7
  formed: C-Br in BrCc1ccccc1 244.8, C-H in CC(C)C(C)(C)C 404.8

FC(F)(F)OCOC(=S)CC1CC1 + F → FCC1CC1 + FC(F)(F)OCOC=S: ΔH 74.4 kJ/mol
  broken: C-C in FC(F)(F)OCOC(=S)CC1CC1 370.9, F-H in F 570.3
  formed: C-F in FCC1CC1 461.6, C-H in FC(F)(F)OCOC=S 405.2